Calculated positions (Å), displacements from the relaxed shape (Å), forces (eV/Å, ±0.009) and work on the way back, half of force times distance (eV), a distorted molecule. Atoms in the order of the SMILES, hydrogens last

# O=C(O)C/C=C/C=C\C=C/CCl

atom x y z dx dy dz Fx Fy Fz work
O1 1.571 -0.714 4.328 0.016 0.007 0.006 -0.116 -2.577 0.795 0.008
C2 1.657 0.402 3.985 0.007 -0.025 0.002 -0.347 2.735 -0.954 0.036
O3 2.537 1.283 4.495 -0.004 0.003 -0.036 1.426 -1.270 1.990 0.041
C4 0.794 1.101 2.962 -0.013 -0.017 0.019 0.406 -0.277 -0.571 0.006
C5 -0.017 0.123 2.151 -0.005 -0.044 0.014 1.250 2.021 -0.400 0.050
C6 -0.024 0.199 0.820 0.031 0.018 0.022 -1.642 -1.783 -0.595 0.048
C7 -0.862 -0.718 0.013 0.014 0.022 -0.023 -0.578 -1.064 2.815 0.048
C8 -1.004 -0.796 -1.302 -0.011 -0.005 0.006 0.955 1.107 -0.646 0.010
C9 -0.319 0.095 -2.206 0.001 0.006 0.035 -0.757 -0.912 -2.857 0.053
C10 -0.395 0.029 -3.580 0.000 0.001 0.002 -0.765 -0.850 1.511 -0.001
C11 -1.177 -0.996 -4.380 -0.015 -0.019 -0.015 0.176 0.402 1.177 0.014
Cl12 -2.518 -0.186 -5.263 0.003 -0.001 -0.023 0.123 -0.181 0.047 0.000
H13 3.022 0.749 5.219 0.000 -0.028 0.019 -0.922 1.309 -1.575 0.033
H14 0.178 1.825 3.486 0.011 0.007 -0.005 -0.241 -0.006 0.228 0.002
H15 1.458 1.712 2.328 0.003 -0.015 0.014 -0.274 -0.319 0.125 -0.003
H16 -0.603 -0.557 2.680 -0.009 0.006 -0.007 -0.842 -1.153 0.652 0.002
H17 0.533 0.905 0.282 -0.013 -0.002 0.019 0.874 0.977 -0.366 0.010
H18 -1.445 -1.469 0.633 0.001 -0.017 0.011 0.736 0.980 -0.747 0.012
H19 -1.628 -1.525 -1.737 0.027 0.019 -0.022 -0.660 -0.720 -0.206 0.013
H20 0.297 0.869 -1.860 0.003 -0.006 -0.036 0.676 0.892 0.794 0.016
H21 0.111 0.769 -4.157 -0.026 0.002 0.010 0.332 0.378 -0.340 0.006
H22 -1.606 -1.793 -3.749 -0.005 -0.039 0.004 0.138 0.510 -0.423 0.011
H23 -0.521 -1.438 -5.106 0.026 -0.005 0.029 0.053 -0.203 -0.456 0.005

Sum of the work: 0.421 eV. Energy above the relaxed shape: 0.431 eV